Conformers, computed (isolated molecules, atoms numbered as in the SMILES, hydrogens last, ±0.004 eV)

CC(C)c1ccccc1C(=O)CN

conformer  shape                                                                            relative energy (eV)
1          C1-C2-C4-C5 81°; C8-C9-C10-O11 -140°; C9-C10-C12-N13 -180°; C10-C12-N13-H27 62°  0.000
2          C1-C2-C4-C5 85°; C8-C9-C10-O11 -148°; C9-C10-C12-N13 164°; C10-C12-N13-H27 149°  0.026
3          C1-C2-C4-C5 -64°; C8-C9-C10-O11 91°; C9-C10-C12-N13 -178°; C10-C12-N13-H27 -55°  0.057
4          C1-C2-C4-C5 -62°; C8-C9-C10-O11 62°; C9-C10-C12-N13 -159°; C10-C12-N13-H27 -36°  0.061
5          C1-C2-C4-C5 80°; C8-C9-C10-O11 -141°; C9-C10-C12-N13 53°; C10-C12-N13-H27 60°    0.063

C#CCC[C@@H](CC(=O)O)N=O

conformer  shape                                                                                        relative energy (eV)
1          C2-C3-C4-C5 -77°; C3-C4-C5-C6 64°; C4-C5-C6-C7 -90°; C5-C6-C7-O8 -12°; C6-C7-O9-H20 179°     0.000
2          C2-C3-C4-C5 -65°; C3-C4-C5-C6 169°; C4-C5-C6-C7 -177°; C5-C6-C7-O8 3°; C6-C7-O9-H20 180°     0.000
3          C2-C3-C4-C5 180°; C3-C4-C5-C6 168°; C4-C5-C6-C7 -73°; C5-C6-C7-O8 -13°; C6-C7-O9-H20 178°    0.006
4          C2-C3-C4-C5 78°; C3-C4-C5-C6 -53°; C4-C5-C6-C7 -66°; C5-C6-C7-O8 -9°; C6-C7-O9-H20 178°      0.044
5          C2-C3-C4-C5 -179°; C3-C4-C5-C6 176°; C4-C5-C6-C7 -64°; C5-C6-C7-O8 117°; C6-C7-O9-H20 -180°  0.053

CC(=O)NCS(N)(=O)=O

conformer  shape                                                                                                   relative energy (eV)
1          C1-C2-N4-C5 -172°; C2-N4-C5-S6 70°; N4-C5-S6-N7 -88°; C5-S6-N7-H16 47°; hydrogen bond N7-H···O3 2.08 Å  0.000
2          C1-C2-N4-C5 176°; C2-N4-C5-S6 -92°; N4-C5-S6-N7 62°; C5-S6-N7-H16 57°                                   0.012
3          C1-C2-N4-C5 174°; C2-N4-C5-S6 -106°; N4-C5-S6-N7 64°; C5-S6-N7-H16 -127°                                0.046
4          C1-C2-N4-C5 -170°; C2-N4-C5-S6 107°; N4-C5-S6-N7 177°; C5-S6-N7-H16 -118°                               0.094
5          C1-C2-N4-C5 170°; C2-N4-C5-S6 -104°; N4-C5-S6-N7 -59°; C5-S6-N7-H16 128°                                0.105

COC(=O)c1cccc(C(=O)NCC(C)=O)c1

conformer  shape                                                                                             relative energy (eV)
1          C1-O2-C3-O4 0°; O2-C3-C5-C6 -178°; C8-C9-C10-O11 17°; C9-C10-N12-C13 176°; C10-N12-C13-C14 -169°  0.000
2          C1-O2-C3-O4 0°; O2-C3-C5-C6 179°; C8-C9-C10-O11 162°; C9-C10-N12-C13 -178°; C10-N12-C13-C14 173°  0.015
3          C1-O2-C3-O4 0°; O2-C3-C5-C6 2°; C8-C9-C10-O11 -161°; C9-C10-N12-C13 177°; C10-N12-C13-C14 -173°   0.037
4          C1-O2-C3-O4 0°; O2-C3-C5-C6 0°; C8-C9-C10-O11 -16°; C9-C10-N12-C13 -170°; C10-N12-C13-C14 76°     0.058
5          C1-O2-C3-O4 0°; O2-C3-C5-C6 -179°; C8-C9-C10-O11 -19°; C9-C10-N12-C13 -170°; C10-N12-C13-C14 81°  0.068

C=CCC(=O)/C=C/C

conformer  shape                                                  relative energy (eV)
1          C1-C2-C3-C4 127°; C2-C3-C4-O5 7°; C3-C4-C6-C7 -2°      0.000
2          C1-C2-C3-C4 124°; C2-C3-C4-O5 93°; C3-C4-C6-C7 0°      0.003
3          C1-C2-C3-C4 117°; C2-C3-C4-O5 108°; C3-C4-C6-C7 -179°  0.003
4          C1-C2-C3-C4 132°; C2-C3-C4-O5 7°; C3-C4-C6-C7 179°     0.005
5          C1-C2-C3-C4 -114°; C2-C3-C4-O5 104°; C3-C4-C6-C7 -6°   0.018

C[Si](C)(C)c1nnc(NN)nc1S(N)(=O)=O

conformer  shape                                                                                                  relative energy (eV)
1          C1-Si2-C5-N6 -96°; N7-C8-N9-N10 11°; C8-N9-N10-H27 37°; N11-C12-S13-N14 22°; C12-S13-N14-H29 70°       0.000
2          C1-Si2-C5-N6 99°; N7-C8-N9-N10 168°; C8-N9-N10-H27 75°; N11-C12-S13-N14 -26°; C12-S13-N14-H29 59°      0.027
3          C1-Si2-C5-N6 -102°; N7-C8-N9-N10 167°; C8-N9-N10-H27 76°; N11-C12-S13-N14 40°; C12-S13-N14-H29 -103°   0.090
4          C1-Si2-C5-N6 -132°; N7-C8-N9-N10 172°; C8-N9-N10-H27 -44°; N11-C12-S13-N14 94°; C12-S13-N14-H29 -118°  0.103
5          C1-Si2-C5-N6 -133°; N7-C8-N9-N10 9°; C8-N9-N10-H27 42°; N11-C12-S13-N14 95°; C12-S13-N14-H29 -118°     0.104